Conformers, calculated (gas phase, atoms numbered as in the SMILES, hydrogens last, from a machine-learned potential, ±0.4 kJ/mol)

CN(C)C[C@H](C=O)CC#N

conformer: shape | energy above the lowest (kJ/mol)
1: C1-N2-C4-C5 -75°; N2-C4-C5-C6 79°; C4-C5-C6-O7 -137°; C4-C5-C8-C9 -57° | 0.0
2: C1-N2-C4-C5 160°; N2-C4-C5-C6 -66°; C4-C5-C6-O7 -126°; C4-C5-C8-C9 -65° | 1.5
3: C1-N2-C4-C5 -164°; N2-C4-C5-C6 -179°; C4-C5-C6-O7 -136°; C4-C5-C8-C9 52° | 2.6
4: C1-N2-C4-C5 -168°; N2-C4-C5-C6 177°; C4-C5-C6-O7 0°; C4-C5-C8-C9 -173° | 4.5
5: C1-N2-C4-C5 -78°; N2-C4-C5-C6 -66°; C4-C5-C6-O7 -143°; C4-C5-C8-C9 52° | 5.2

CN(C)C[C@H](C=O)CC(=O)O

1: C1-N2-C4-C5 69°; N2-C4-C5-C6 -177°; C4-C5-C6-O7 -116°; C4-C5-C8-C9 -169°; C5-C8-C9-O10 16° | 0.0
2: C1-N2-C4-C5 -70°; N2-C4-C5-C6 85°; C4-C5-C6-O7 -138°; C4-C5-C8-C9 -62°; C5-C8-C9-O10 -16° | 1.0
3: C1-N2-C4-C5 -67°; N2-C4-C5-C6 88°; C4-C5-C6-O7 -132°; C4-C5-C8-C9 -54°; C5-C8-C9-O10 -103°; hydrogen bond O11-H···N2 1.83 Å | 1.3
4: C1-N2-C4-C5 -168°; N2-C4-C5-C6 177°; C4-C5-C6-O7 -155°; C4-C5-C8-C9 62°; C5-C8-C9-O10 4° | 3.1
5: C1-N2-C4-C5 70°; N2-C4-C5-C6 177°; C4-C5-C6-O7 -2°; C4-C5-C8-C9 -165°; C5-C8-C9-O10 8° | 3.8

CN(C)C[C@H](C=O)N(C)C

1: C1-N2-C4-C5 -68°; N2-C4-C5-C6 -40°; C4-C5-C6-O7 121°; C4-C5-N8-C9 -55° | 0.0
2: C1-N2-C4-C5 -168°; N2-C4-C5-C6 180°; C4-C5-C6-O7 7°; C4-C5-N8-C9 45° | 1.8
3: C1-N2-C4-C5 -170°; N2-C4-C5-C6 -101°; C4-C5-C6-O7 7°; C4-C5-N8-C9 56° | 5.7
4: C1-N2-C4-C5 -71°; N2-C4-C5-C6 -50°; C4-C5-C6-O7 144°; C4-C5-N8-C9 -161° | 5.9
5: C1-N2-C4-C5 180°; N2-C4-C5-C6 176°; C4-C5-C6-O7 -119°; C4-C5-N8-C9 -175° | 10.1

CN(C)C[C@H](C=O)[Si](C)(C)C

1: C1-N2-C4-C5 71°; N2-C4-C5-C6 172°; C4-C5-C6-O7 -23°; C4-C5-Si8-C9 41° | 0.0
2: C1-N2-C4-C5 171°; N2-C4-C5-C6 -52°; C4-C5-C6-O7 149°; C4-C5-Si8-C9 -174° | 2.8
3: C1-N2-C4-C5 59°; N2-C4-C5-C6 -84°; C4-C5-C6-O7 -35°; C4-C5-Si8-C9 172° | 6.5
4: C1-N2-C4-C5 65°; N2-C4-C5-C6 -87°; C4-C5-C6-O7 151°; C4-C5-Si8-C9 177° | 8.0
5: C1-N2-C4-C5 59°; N2-C4-C5-C6 -82°; C4-C5-C6-O7 150°; C4-C5-Si8-C9 -64° | 11.0

CN(C)CCC=O

1: C1-N2-C4-C5 -172°; N2-C4-C5-C6 50°; C4-C5-C6-O7 -134° | 0.0
2: C1-N2-C4-C5 -170°; N2-C4-C5-C6 169°; C4-C5-C6-O7 0° | 2.2
3: C1-N2-C4-C5 -171°; N2-C4-C5-C6 -94°; C4-C5-C6-O7 -9° | 5.6
4: C1-N2-C4-C5 -67°; N2-C4-C5-C6 -165°; C4-C5-C6-O7 -120° | 5.7
5: C1-N2-C4-C5 73°; N2-C4-C5-C6 63°; C4-C5-C6-O7 125° | 5.7

COC(=O)[C@H](C=O)CCCO

1: C1-O2-C3-O4 -3°; O2-C3-C5-C6 -81°; C3-C5-C6-O7 -3°; C3-C5-C8-C9 -79°; C5-C8-C9-C10 64°; hydrogen bond O11-H···O4 1.99 Å | 0.0
2: C1-O2-C3-O4 2°; O2-C3-C5-C6 -162°; C3-C5-C6-O7 -128°; C3-C5-C8-C9 -148°; C5-C8-C9-C10 -64°; hydrogen bond O11-H···O7 1.99 Å | 5.0
3: C1-O2-C3-O4 1°; O2-C3-C5-C6 -146°; C3-C5-C6-O7 158°; C3-C5-C8-C9 178°; C5-C8-C9-C10 63°; hydrogen bond O11-H···O7 2.07 Å | 5.1
4: C1-O2-C3-O4 1°; O2-C3-C5-C6 -140°; C3-C5-C6-O7 140°; C3-C5-C8-C9 -174°; C5-C8-C9-C10 177° | 10.2
5: C1-O2-C3-O4 -1°; O2-C3-C5-C6 -64°; C3-C5-C6-O7 -132°; C3-C5-C8-C9 -69°; C5-C8-C9-C10 176° | 10.3